Calculated positions (nm) and forces (kJ/mol/nm, ±9), distorted molecules. Atoms in the order of the SMILES, hydrogens last

CC#CC(=O)COC:

Energy above the relaxed shape: 100.4 kJ/mol

atom  x (nm)   y (nm)   z (nm)   Fx (kJ/mol/nm)  Fy (kJ/mol/nm)  Fz (kJ/mol/nm)
C1    0.3462   -0.0967  0.0797   4918            1040            -12
C2    0.2102   -0.0793  0.0607   -856            37              113
C3    0.0920   -0.0755  0.0447   -2214           447             -7
C4    -0.0545  -0.0577  0.0298   3156            2310            -4441
O5    -0.1348  -0.1079  0.0947   -3310           -2347           3394
C6    -0.0966  0.0276   -0.0979  2455            -2475           241
O7    -0.2290  0.0356   -0.1181  22              -516            -1154
C8    -0.2845  0.1249   -0.0314  -4760           -2754           2018
H9    0.4068   -0.0496  -0.0085  -1022           -600            1435
H10   0.3925   -0.0485  0.1760   -1135           -867            -1625
H11   0.3769   -0.2020  0.0765   -261            183             247
H12   -0.0455  0.1185   -0.0892  510             1878            244
H13   -0.0456  -0.0196  -0.1841  -411            -140            307
H14   -0.3946  0.1275   -0.0643  1426            304             703
H15   -0.2850  0.0804   0.0748   109             923             -1293
H16   -0.2467  0.2192   -0.0336  1371            2578            -173

CSC(=O)C(=O)C(N)=O:

Energy above the relaxed shape: 91.7 kJ/mol

atom  x (nm)   y (nm)   z (nm)   Fx (kJ/mol/nm)  Fy (kJ/mol/nm)  Fz (kJ/mol/nm)
C1    -0.0960  0.0564   0.2922   -3980           -2047           -251
S2    -0.0805  0.1319   0.1319   221             -7              -167
C3    0.0190   0.0109   0.0560   725             -3616           2723
O4    0.0597   -0.0970  0.1146   -1263           3910            -2292
C5    0.0523   0.0377   -0.0868  1520            1034            -1220
O6    0.1129   0.1382   -0.1236  -863            -1020           705
C7    0.0175   -0.0711  -0.1881  2600            1443            -2476
N8    0.0910   -0.0597  -0.3106  -2833           -2024           5196
O9    -0.0622  -0.1542  -0.1647  -1763           -1701           472
H10   -0.1785  0.1084   0.3495   1191            -175            -647
H11   -0.0063  0.0519   0.3429   1732            91              1016
H12   -0.1385  -0.0534  0.2818   1047            2025            -43
H13   0.1433   0.0162   -0.3205  2464            3584            -777
H14   0.0597   -0.1126  -0.3829  -797            -1496           -2241

CC[C@H](O)/C=C\c1ccc(C)cc1:

Energy above the relaxed shape: 681.3 kJ/mol

atom  x (nm)   y (nm)   z (nm)   Fx (kJ/mol/nm)  Fy (kJ/mol/nm)  Fz (kJ/mol/nm)
C1    0.1261   -0.2683  -0.2535  -599            3564            -3137
C2    0.1971   -0.2156  -0.1286  -8576           2900            -1562
C3    0.1813   -0.0641  -0.1150  58              -399            -2017
O4    0.2657   -0.0143  -0.2231  -446            486             786
C5    0.2281   -0.0191  0.0141   5216            -1777           -3228
C6    0.1632   0.0383   0.1056   244             3639            5698
C7    0.0157   0.0742   0.1085   4598            2934            2218
C8    -0.0169  0.2060   0.1663   -1070           -1887           -362
C9    -0.1616  0.2279   0.1754   7255            677             -155
C10   -0.2510  0.1462   0.1253   5535            -2501           -23
C11   -0.3763  0.1827   0.1400   -7411           -9687           -2990
C12   -0.1977  0.0284   0.0817   -6960           -5509           -2018
C13   -0.0755  -0.0195  0.0697   1715            1269            380
H14   0.1305   -0.3706  -0.2653  -45             -2111           17
H15   0.0239   -0.2301  -0.2705  -180            -573            1154
H16   0.1564   -0.2235  -0.3555  845             -647            1494
H17   0.1277   -0.2543  -0.0583  228             -768            1567
H18   0.2820   -0.2566  -0.1343  6686            -2208           659
H19   0.0772   -0.0213  -0.1279  799             -1117           -286
H20   0.2685   0.0809   -0.2103  146             22              -222
H21   0.3439   -0.0275  0.0181   -1916           4               289
H22   0.2543   0.0756   0.1918   -3489           -669            -1774
H23   0.0626   0.2818   0.2105   -1752           -1872           -1129
H24   -0.1811  0.3186   0.2116   -1412           3285            1564
H25   -0.4260  0.2006   0.0525   -1136           150             -2756
H26   -0.4048  0.2527   0.1892   -2157           8051            6430
H27   -0.4600  0.0813   0.1826   2440            2606            -989
H28   -0.2802  -0.0624  0.0564   1607            2561            511
H29   -0.0450  -0.1169  0.0391   -224            -422            -121